**Computed conformers (isolated molecules, atoms numbered as in the SMILES, hydrogens last, machine-learned potential, ±0.1 kcal/mol)**

C=C(CO/C=C/CO)C(N)=O

conformer: shape, ΔE (kcal/mol)
- 1: C1-C2-C3-O4 -118°; C2-C3-O4-C5 -180°; C3-O4-C5-C6 1°; C5-C6-C7-O8 117°; C6-C7-O8-H20 -54°, 0.00
- 2: C1-C2-C3-O4 3°; C2-C3-O4-C5 179°; C3-O4-C5-C6 0°; C5-C6-C7-O8 -117°; C6-C7-O8-H20 51°, 0.57
- 3: C1-C2-C3-O4 119°; C2-C3-O4-C5 -179°; C3-O4-C5-C6 1°; C5-C6-C7-O8 116°; C6-C7-O8-H20 168°, 1.06
- 4: C1-C2-C3-O4 -115°; C2-C3-O4-C5 -175°; C3-O4-C5-C6 -2°; C5-C6-C7-O8 -116°; C6-C7-O8-H20 51°, 1.27
- 5: C1-C2-C3-O4 119°; C2-C3-O4-C5 -180°; C3-O4-C5-C6 -1°; C5-C6-C7-O8 9°; C6-C7-O8-H20 68°, 1.43

OB(O)C[P@@H]c1ccccc1

- 1: H12-O1-B2-O3 174°; O1-B2-O3-H13 -1°; O1-B2-C4-P5 69°; B2-C4-P5-C6 -61°; C4-P5-C6-C7 -72°, 0.00
- 2: H12-O1-B2-O3 175°; O1-B2-O3-H13 178°; O1-B2-C4-P5 67°; B2-C4-P5-C6 -65°; C4-P5-C6-C7 104°, 2.47
- 3: H12-O1-B2-O3 180°; O1-B2-O3-H13 -176°; O1-B2-C4-P5 112°; B2-C4-P5-C6 73°; C4-P5-C6-C7 67°, 2.69
- 4: H12-O1-B2-O3 4°; O1-B2-O3-H13 0°; O1-B2-C4-P5 107°; B2-C4-P5-C6 -40°; C4-P5-C6-C7 -84°, 3.45

C#C[C@@H]1NC(=O)[C@H]1CCO

- 1: C5-C7-C8-C9 -68°; C7-C8-C9-O10 74°; C8-C9-O10-H19 -60°; hydrogen bond O10-H···O6 1.94 Å, 0.00
- 2: C5-C7-C8-C9 177°; C7-C8-C9-O10 -62°; C8-C9-O10-H19 175°, 2.17
- 3: C5-C7-C8-C9 28°; C7-C8-C9-O10 -82°; C8-C9-O10-H19 60°; hydrogen bond O10-H···O6 2.02 Å, 2.29
- 4: C5-C7-C8-C9 64°; C7-C8-C9-O10 -44°; C8-C9-O10-H19 -52°, 2.33